# Geometry of O=S(=O)(N[C@H]1OCC[C@H]2CCO[C@H]21)c1ncc[nH]1, C10H15N3O4S (calculated, isolated molecules, Å, at the energy minimum)

Rotational constants (GHz): 0.720, 0.268, 0.238

33
O=S(=O)(N[C@H]1OCC[C@H]2CCO[C@H]21)c1ncc[nH]1 C10H15N3O4S
H 0.55 1.63 4.05
C 1.02 2.43 2.09
C -0.47 0.68 1.71
H -1.44 -1.03 0.86
H -1.38 1.55 -0.54
O -3.40 0.90 -2.09
H 1.92 2.52 1.48
S -2.52 -0.08 -1.57
C -0.02 -1.67 -4.05
H 2.22 1.31 3.55
N -0.58 0.43 -3.45
H 2.32 0.27 1.11
H -1.46 -2.52 -2.70
H -1.36 0.79 2.34
H 0.76 3.41 2.47
C 1.12 -1.39 0.56
N -1.73 0.62 -0.33
H 2.45 -1.09 2.22
H 0.56 -2.21 1.02
O -0.04 1.96 1.26
H 0.95 0.11 -4.91
N -1.01 -1.72 -3.11
H 0.40 -2.55 -4.49
C 0.69 0.11 2.52
C 0.23 -0.33 -4.24
O 0.24 -0.61 -0.24
C -1.31 -0.44 -2.79
C 1.19 1.39 3.20
H 1.85 -1.80 -0.12
C 1.75 -0.51 1.62
O -2.96 -1.36 -1.12
H 0.33 -0.62 3.23
C -0.87 -0.17 0.51